Computed isomers (isolated molecules, 298.15 K, ±0.01 eV):

C8H14O3S:

| isomer | ΔH relative to the lowest isomer listed (eV) |
| --- | --- |
| C=CC[C@H](O)CC(=O)C[S@](C)=O | 0.050 |
| C=CC[C@H](O)CC(=O)C[S@@](C)=O | 0.000 |

C7H8N2:

| isomer | ΔH relative to the lowest isomer listed (eV) |
| --- | --- |
| CC#C[C@H]1N[C@H]1CC#N | 0.019 |
| CC#C[C@H]1N[C@@H]1CC#N | 0.000 |

C5H13FSi:

| isomer | ΔH relative to the lowest isomer listed (eV) |
| --- | --- |
| CC(C)C[C@H](F)[SiH3] | 1.430 |
| CC(C)C[SiH2]CF | 1.244 |
| CC(C)[C@H](F)C[SiH3] | 1.093 |
| C[C@H](F)[Si](C)(C)C | 0.120 |
| C[Si](C)(C)CCF | 0.000 |